# Bond lengths and angles (calculated, isolated molecules, atoms numbered as in the SMILES, hydrogens last)

## CP(C)C(C)(O)O

{"bond": "C1-P2", "length_angstrom": 1.835}
{"bond": "P2-C3", "length_angstrom": 1.833}
{"bond": "P2-C4", "length_angstrom": 1.875}
{"bond": "C4-C5", "length_angstrom": 1.512}
{"bond": "C4-O6", "length_angstrom": 1.413}
{"bond": "C4-O7", "length_angstrom": 1.413}
{"bond": "C1-H8", "length_angstrom": 1.090}
{"bond": "C1-H9", "length_angstrom": 1.089}
{"bond": "C1-H10", "length_angstrom": 1.089}
{"bond": "C3-H11", "length_angstrom": 1.088}
{"bond": "C3-H12", "length_angstrom": 1.090}
{"bond": "C3-H13", "length_angstrom": 1.090}
{"bond": "C5-H14", "length_angstrom": 1.087}
{"bond": "C5-H15", "length_angstrom": 1.092}
{"bond": "C5-H16", "length_angstrom": 1.087}
{"bond": "O6-H17", "length_angstrom": 0.963}
{"bond": "O7-H18", "length_angstrom": 0.963}

{"angle": "C1-P2-C3", "value_degrees": 100.4}
{"angle": "C1-P2-C4", "value_degrees": 100.0}
{"angle": "C3-P2-C4", "value_degrees": 101.1}
{"angle": "P2-C4-C5", "value_degrees": 117.7}
{"angle": "P2-C4-O6", "value_degrees": 103.5}
{"angle": "P2-C4-O7", "value_degrees": 108.0}
{"angle": "C5-C4-O6", "value_degrees": 111.1}
{"angle": "C5-C4-O7", "value_degrees": 105.8}
{"angle": "O6-C4-O7", "value_degrees": 110.6}

## CP(C)C(O)(O)CO

{"bond": "C1-P2", "length_angstrom": 1.837}
{"bond": "P2-C3", "length_angstrom": 1.834}
{"bond": "P2-C4", "length_angstrom": 1.868}
{"bond": "C4-O5", "length_angstrom": 1.401}
{"bond": "C4-O6", "length_angstrom": 1.422}
{"bond": "C4-C7", "length_angstrom": 1.519}
{"bond": "C7-O8", "length_angstrom": 1.421}
{"bond": "C1-H9", "length_angstrom": 1.090}
{"bond": "C1-H10", "length_angstrom": 1.089}
{"bond": "C1-H11", "length_angstrom": 1.089}
{"bond": "C3-H12", "length_angstrom": 1.090}
{"bond": "C3-H13", "length_angstrom": 1.088}
{"bond": "C3-H14", "length_angstrom": 1.090}
{"bond": "O5-H15", "length_angstrom": 0.967}
{"bond": "O6-H16", "length_angstrom": 0.962}
{"bond": "C7-H17", "length_angstrom": 1.087}
{"bond": "C7-H18", "length_angstrom": 1.090}
{"bond": "O8-H19", "length_angstrom": 0.962}

{"angle": "C1-P2-C3", "value_degrees": 100.6}
{"angle": "C1-P2-C4", "value_degrees": 100.0}
{"angle": "C3-P2-C4", "value_degrees": 101.1}
{"angle": "P2-C4-O5", "value_degrees": 105.5}
{"angle": "P2-C4-O6", "value_degrees": 108.3}
{"angle": "P2-C4-C7", "value_degrees": 118.1}
{"angle": "O5-C4-O6", "value_degrees": 110.9}
{"angle": "O5-C4-C7", "value_degrees": 110.0}
{"angle": "O6-C4-C7", "value_degrees": 104.1}
{"angle": "C4-C7-O8", "value_degrees": 109.3}

## CP(C)C(O)(O)C[N+](=O)[O-]

{"bond": "C1-P2", "length_angstrom": 1.834}
{"bond": "P2-C3", "length_angstrom": 1.835}
{"bond": "P2-C4", "length_angstrom": 1.876}
{"bond": "C4-O5", "length_angstrom": 1.395}
{"bond": "C4-O6", "length_angstrom": 1.411}
{"bond": "C4-C7", "length_angstrom": 1.523}
{"bond": "C7-N8", "length_angstrom": 1.497}
{"bond": "N8=O9", "length_angstrom": 1.229}
{"bond": "N8-O10", "length_angstrom": 1.214}
{"bond": "C1-H11", "length_angstrom": 1.088}
{"bond": "C1-H12", "length_angstrom": 1.090}
{"bond": "C1-H13", "length_angstrom": 1.089}
{"bond": "C3-H14", "length_angstrom": 1.090}
{"bond": "C3-H15", "length_angstrom": 1.089}
{"bond": "C3-H16", "length_angstrom": 1.089}
{"bond": "O5-H17", "length_angstrom": 0.968}
{"bond": "O6-H18", "length_angstrom": 0.962}
{"bond": "C7-H19", "length_angstrom": 1.083}
{"bond": "C7-H20", "length_angstrom": 1.086}

{"angle": "C1-P2-C3", "value_degrees": 100.8}
{"angle": "C1-P2-C4", "value_degrees": 101.1}
{"angle": "C3-P2-C4", "value_degrees": 100.8}
{"angle": "P2-C4-O5", "value_degrees": 104.3}
{"angle": "P2-C4-O6", "value_degrees": 108.8}
{"angle": "P2-C4-C7", "value_degrees": 114.9}
{"angle": "O5-C4-O6", "value_degrees": 112.1}
{"angle": "O5-C4-C7", "value_degrees": 112.4}
{"angle": "O6-C4-C7", "value_degrees": 104.6}
{"angle": "C4-C7-N8", "value_degrees": 110.7}
{"angle": "C7-N8-O9", "value_degrees": 117.1}
{"angle": "C7-N8-O10", "value_degrees": 118.0}
{"angle": "O9-N8-O10", "value_degrees": 124.9}